Distorted molecules: calculated positions (Å) and forces (eV/Å, ±0.009); atoms in the order of the SMILES, hydrogens last

c1ccc(-c2cc[nH]n2)cc1

Energy above the relaxed shape: 4.434 eV

19
positions, forces
C -0.130 -0.651 -2.888 9.527 -8.734 -10.772
C -0.974 0.054 -2.442 -13.364 9.296 5.723
C -0.985 0.340 -1.038 -1.780 1.471 -0.126
C 0.036 -0.073 -0.216 -0.568 -0.322 -1.333
C 0.071 0.235 1.162 -0.172 -0.984 3.999
C -0.926 0.866 1.960 3.154 0.843 0.708
C -0.231 0.925 3.180 -4.610 2.163 5.755
N 0.849 0.113 3.217 -8.915 4.526 -5.950
N 1.000 -0.259 2.030 3.054 -2.953 -6.446
C 1.007 -0.844 -0.838 1.695 -0.230 0.080
C 0.951 -1.073 -2.178 4.279 -3.044 -0.073
H -0.080 -1.008 -4.036 -0.452 1.056 2.513
H -1.959 0.471 -3.000 2.617 -1.141 1.018
H -1.876 0.924 -0.657 1.320 -0.687 -0.296
H -1.693 1.508 1.596 -0.562 0.098 0.293
H -0.713 1.390 4.289 1.659 -1.374 -3.542
H 1.405 -0.050 3.869 6.054 -1.855 6.858
H 1.867 -1.194 -0.289 -0.038 -0.001 0.247
H 1.885 -1.722 -2.690 -2.898 1.872 1.346

CC#CCC(=N)OCS

Energy above the relaxed shape: 2.893 eV

18
positions, forces
C 1.495 -0.772 3.679 -12.364 5.589 -0.145
C 0.864 -0.986 2.339 -2.625 -0.007 -4.988
C 0.250 -1.021 1.204 3.164 0.390 5.965
C -0.338 -1.153 -0.115 1.680 -2.511 -0.145
C -0.266 0.056 -1.015 2.901 2.365 5.807
N 0.253 1.233 -0.672 -0.413 -3.305 1.906
O -0.748 -0.272 -2.114 -1.930 -0.144 -5.619
C -0.735 0.780 -3.078 -3.186 -0.036 -2.029
S -2.183 2.031 -2.810 1.588 -0.879 0.291
H 1.406 0.491 3.802 0.328 -3.412 -0.042
H 2.386 -0.965 3.663 9.504 -2.678 0.525
H 0.743 -1.194 4.458 2.036 0.492 -1.050
H -1.310 -1.602 -0.037 -0.915 0.453 -0.030
H 0.206 -2.080 -0.585 -0.573 1.873 0.282
H 0.584 1.018 0.377 -0.792 0.926 -2.776
H 0.105 1.357 -2.932 1.906 1.070 0.138
H -0.827 0.421 -4.187 0.065 0.189 2.482
H -1.533 2.650 -1.774 -0.374 -0.374 -0.574